**Calculated proton affinities of COC(=O)C(F)Cl (gas phase, 298.15 K, ±0.4 kcal/mol)**

ion formed: atom, proton affinity (kcal/mol)
COC(=[OH+])C(F)Cl: O, 187.2
C[OH+]C(=O)C(F)Cl: O, 167.6